Computed bonds broken and formed (gas phase, 298.15 K, bond dissociation enthalpies in kJ/mol, ±2 kJ/mol):

C#CCC(=O)CCc1ccccc1 + N -> NC(=O)CCc1ccccc1 + C#CC; broken C-C in C#CCC(=O)CCc1ccccc1 300.4, N-H in N 448.6; formed C-N in NC(=O)CCc1ccccc1 413.9, C-H in C#CC 382.9; ΔH 749.0 - 796.8 = -47.8 kJ/mol

C#CC(N)C(=O)OCCN + Cl -> NCCl + C#CC(N)C(=O)OC; broken C-C in C#CC(N)C(=O)OCCN 350.7, Cl-H in Cl 431.1; formed C-Cl in NCCl 342.8, C-H in C#CC(N)C(=O)OC 418.1; ΔH 781.8 - 760.9 = 20.9 kJ/mol